Calculated positions (Å) and forces (meV/Å, ±9), a distorted molecule. Atoms in the order of the SMILES, hydrogens last

C=C[C@H](CO)C[C@H](C=C)B(O)O

Energy above the relaxed shape: 4589 meV

atom x y z Fx Fy Fz
C1 -1.019 -0.165 -2.562 5140 -3720 -4654
C2 -1.294 -0.146 -1.367 -8272 5060 7497
C3 -1.110 -0.874 -0.164 6139 -1714 1552
C4 -2.191 -1.597 0.419 -1987 2422 3967
O5 -3.243 -0.430 0.859 -467 -5391 532
C6 -0.360 -0.003 1.028 880 613 -6239
C7 0.930 0.678 0.278 494 -958 5378
C8 2.006 -0.327 -0.014 -2410 -443 -30
C9 2.628 -0.339 -1.177 -3954 5371 413
B10 1.553 1.766 1.352 -2093 -836 2604
O11 2.814 2.133 1.373 2684 -642 -2177
O12 0.874 2.261 2.504 -799 -672 -2222
H13 -0.198 -0.938 -2.729 -924 1015 -1013
H14 -1.363 0.504 -3.249 -699 1299 -1859
H15 -2.249 0.635 -1.066 2470 -1396 -962
H16 -0.361 -1.680 -0.511 -442 580 948
H17 -2.696 -2.148 -0.269 -1553 -1825 -1775
H18 -1.948 -2.197 1.382 -197 1092 -1727
H19 -3.906 -1.176 1.178 1272 3006 -662
H20 -1.010 0.832 1.157 -772 121 1156
H21 -0.083 -0.682 1.786 123 -161 1209
H22 0.724 1.409 -0.429 -952 456 -2371
H23 2.030 -1.227 0.638 378 924 -161
H24 2.555 0.526 -1.851 -351 -451 186
H25 3.388 -0.871 -1.314 5894 -4942 -1431
H26 3.261 1.622 0.636 -331 1021 1283
H27 -0.076 2.083 2.361 725 170 557